Heats of reaction (calculated, gas phase, 298.15 K, ±0.4 to 1 kcal/mol)

| reaction | reaction enthalpy (kcal/mol) |
| --- | --- |
| OC(Cl)OC(F)(F)F + hydrogen chloride, Cl ⇌ OCOC(F)(F)F + chlorine, ClCl | 28.8 |
| O=COC(F)(F)F + hydrogen, [H][H] ⇌ OCOC(F)(F)F | -11.9 |
| CC(C)(C)c1cc(C(=O)NCC(N)=O)cc([N+](=O)[O-])c1 + water, O ⇌ CC(C)(C)c1cccc(C(=O)NCC(N)=O)c1 + nitric acid, O[N+](=O)[O-] | 30.1 |
| CC(C)(C)c1cc(C(=O)NCC(N)=O)ccc1[N+](=O)[O-] + water, O ⇌ CC(C)(C)c1cccc(C(=O)NCC(N)=O)c1 + nitric acid, O[N+](=O)[O-] | 22.8 |
| CC(C)(C)c1cccc(C(=O)NCC(N)=O)c1Cl + hydrogen chloride, Cl ⇌ CC(C)(C)c1cccc(C(=O)NCC(N)=O)c1 + chlorine, ClCl | 21.4 |
| CC(C)(C)c1cc(C(=O)NCC(N)=O)ccc1Cl + hydrogen chloride, Cl ⇌ CC(C)(C)c1cccc(C(=O)NCC(N)=O)c1 + chlorine, ClCl | 25.6 |
| OCB(O)O ⇌ O=CB(O)O + hydrogen, [H][H] | 23.3 |
| COC(O)B(O)O ⇌ O=CB(O)O + methanol, CO | 12.5 |
| O=C(O)B(O)O + water, O ⇌ O=CB(O)O + hydrogen peroxide, OO | 90.4 |
| CN=CB(O)O + water, O ⇌ O=CB(O)O + methylamine, CN | 11.4 |
| CN(C)CC(C)(S)CCl + hydrogen chloride, Cl ⇌ CN(C)CC(C)(C)S + chlorine, ClCl | 30.1 |
| CN(CCl)CC(C)(C)S + hydrogen chloride, Cl ⇌ CN(C)CC(C)(C)S + chlorine, ClCl | 34.0 |
| CC(C)S + CCN(C)C ⇌ CN(C)CC(C)(C)S + methane, C | -5.0 |
| ethane, CC + CC(S)CN(C)C ⇌ CN(C)CC(C)(C)S + methane, C | -3.7 |
| O=S(CCl)CO[SiH2]C1CO1 + hydrogen chloride, Cl ⇌ CS(=O)CO[SiH2]C1CO1 + chlorine, ClCl | 24.1 |
| CS(=O)CO[SiH2]C1OC1Cl + hydrogen chloride, Cl ⇌ CS(=O)CO[SiH2]C1CO1 + chlorine, ClCl | 30.2 |
| CS(=O)CO[SiH2]C(O)CO ⇌ CS(=O)CO[SiH2]C1CO1 + water, O | 23.6 |
| C#Cc1ccc(C)o1 + formic acid, O=CO ⇌ C#Cc1ccc(C(=O)O)o1 + methane, C | -5.3 |
| C#Cc1cc(Cl)c(C(=O)O)o1 + hydrogen chloride, Cl ⇌ C#Cc1ccc(C(=O)O)o1 + chlorine, ClCl | 24.1 |
| C#Cc1oc(C(=O)O)cc1[N+](=O)[O-] + water, O ⇌ C#Cc1ccc(C(=O)O)o1 + nitric acid, O[N+](=O)[O-] | 23.3 |
| 2-ethynylfuran, C#Cc1ccco1 + carbon dioxide, O=C=O ⇌ C#Cc1ccc(C(=O)O)o1 | 5.7 |
| toluene, Cc1ccccc1 + Cc1ccccc1[N+](=O)[O-] ⇌ O=[N+]([O-])c1ccccc1Cc1ccccc1 + methane, C | -2.3 |
| O=[N+]([O-])c1cccc(Cl)c1Cc1ccccc1 + hydrogen chloride, Cl ⇌ O=[N+]([O-])c1ccccc1Cc1ccccc1 + chlorine, ClCl | 27.6 |
| O=[N+]([O-])c1cccc(Cc2ccccc2[N+](=O)[O-])c1 + water, O ⇌ O=[N+]([O-])c1ccccc1Cc1ccccc1 + nitric acid, O[N+](=O)[O-] | 31.0 |
| O=[N+]([O-])c1ccc([N+](=O)[O-])c(Cc2ccccc2)c1 + water, O ⇌ O=[N+]([O-])c1ccccc1Cc1ccccc1 + nitric acid, O[N+](=O)[O-] | 28.2 |
| CCF + O=C=CO ⇌ O=C=C(O)CF + methane, C | -5.6 |
| CC(O)=C=O + fluoromethane, CF ⇌ O=C=C(O)CF + methane, C | -6.1 |
| O=C=C(O)C(F)Cl + hydrogen chloride, Cl ⇌ O=C=C(O)CF + chlorine, ClCl | 28.1 |
| O=[N+]([O-])c1cccc(-c2coc(F)n2)c1 + water, O ⇌ Fc1nc(-c2ccccc2)co1 + nitric acid, O[N+](=O)[O-] | 30.2 |
| Fc1nc(-c2ccccc2Cl)co1 + hydrogen chloride, Cl ⇌ Fc1nc(-c2ccccc2)co1 + chlorine, ClCl | 28.6 |
| O=[N+]([O-])c1ccc(-c2coc(F)n2)cc1 + water, O ⇌ Fc1nc(-c2ccccc2)co1 + nitric acid, O[N+](=O)[O-] | 30.2 |
| Fc1nc(-c2ccc(Cl)cc2)co1 + hydrogen chloride, Cl ⇌ Fc1nc(-c2ccccc2)co1 + chlorine, ClCl | 29.2 |
| C=CN + methylcyclopropane, CC1CC1 ⇌ C=C(N)C1CC1 + methane, C | -6.4 |
| C=C(N)C1CC1Cl + hydrogen chloride, Cl ⇌ C=C(N)C1CC1 + chlorine, ClCl | 29.1 |
| C=C(N)C(C)C ⇌ C=C(N)C1CC1 + hydrogen, [H][H] | 37.2 |
| NC1(C2CC2)CC=CCC1 ⇌ C=C(N)C1CC1 + 1,3-butadiene, C=CC=C | 35.8 |
| N#CC(O)c1cc2cccc(O)c2[nH]1 ⇌ O=Cc1cc2cccc(O)c2[nH]1 + hydrogen cyanide, C#N | 6.8 |
| O=C(O)c1cc2cccc(O)c2[nH]1 + water, O ⇌ O=Cc1cc2cccc(O)c2[nH]1 + hydrogen peroxide, OO | 86.2 |
| formaldehyde, C=O + Cc1cc2cccc(O)c2[nH]1 ⇌ O=Cc1cc2cccc(O)c2[nH]1 + methane, C | -13.8 |
| O=Cc1cc2ccc([N+](=O)[O-])c(O)c2[nH]1 + water, O ⇌ O=Cc1cc2cccc(O)c2[nH]1 + nitric acid, O[N+](=O)[O-] | 35.0 |
| C1=CC=C1 + hydrogen chloride, Cl ⇌ ClC1C=CC1 | -50.1 |
| ClC1CC(Cl)C1 ⇌ ClC1C=CC1 + hydrogen chloride, Cl | 20.1 |
| ClC1CCC1Br ⇌ ClC1C=CC1 + hydrogen bromide, Br | 22.3 |
| ClC1CC(Br)C1Br ⇌ ClC1C=CC1 + bromine, BrBr | 33.3 |